**Computed vibrations of O=C(/C=C(/O)Cc1ccccc1)CCF, C12H13FO2 (gas phase, harmonic)**

Vibrational wavenumbers, cm⁻¹: 12, 31, 39, 59, 81, 105, 114, 171, 192, 260, 291, 328, 377, 402, 411, 477, 486, 509, 518, 573, 628, 654, 716, 744, 760, 803, 848, 859, 865, 866, 934, 943, 967, 993, 1011, 1019, 1040, 1050, 1076, 1092, 1100, 1129, 1174, 1189, 1200, 1228, 1229, 1257, 1292, 1313, 1322, 1337, 1354, 1364, 1426, 1446, 1475, 1481, 1488, 1526, 1533, 1631, 1653, 1671, 1736, 3044, 3045, 3085, 3085, 3142, 3142, 3168, 3177, 3185, 3190, 3199, 3211, 3745
Zero-point energy: 594 kJ/mol
Entropy at 298.15 K (vibrations below 60 cm^-1 counted as 60): 510.3 J/(mol K)
Rotational constants (GHz): 1.773, 0.210, 0.202